## Vibrations (calculated, isolated molecules, harmonic)

### C#CCCC(=O)N(C)COc1ccccc1, C13H15NO2

Frequencies (harmonic, cm-1): 23, 25, 52, 60, 76, 113, 132, 174, 188, 208, 234, 267, 308, 338, 342, 394, 422, 458, 515, 529, 550, 575, 596, 621, 638, 654, 670, 708, 768, 783, 795, 850, 857, 922, 940, 985, 987, 1002, 1015, 1016, 1044, 1069, 1074, 1081, 1110, 1150, 1163, 1170, 1203, 1220, 1242, 1259, 1285, 1314, 1339, 1367, 1369, 1383, 1421, 1448, 1466, 1472, 1488, 1494, 1517, 1526, 1529, 1536, 1640, 1651, 1729, 2178, 3036, 3042, 3064, 3076, 3103, 3118, 3122, 3151, 3153, 3183, 3190, 3202, 3207, 3212, 3465
Zero-point energy: 160.2 kcal/mol
Entropy at 298.15 K (vibrations below 60 cm^-1 counted as 60): 529.1 J/(mol K)
Rotational constants (GHz): 1.163, 0.267, 0.242

### C#CCCC(=O)N(C)C[Si](C)(C)C, C10H19NOSi

Frequencies (harmonic, cm-1): 25, 30, 51, 79, 87, 107, 125, 145, 153, 157, 164, 167, 196, 203, 209, 220, 238, 299, 314, 336, 391, 473, 526, 578, 607, 613, 642, 649, 675, 679, 686, 706, 712, 781, 797, 816, 818, 863, 877, 883, 966, 997, 1038, 1078, 1132, 1148, 1189, 1197, 1279, 1286, 1290, 1291, 1298, 1323, 1327, 1386, 1434, 1451, 1455, 1457, 1462, 1468, 1471, 1472, 1476, 1483, 1491, 1511, 1538, 1706, 2175, 3018, 3023, 3027, 3028, 3031, 3045, 3075, 3086, 3093, 3104, 3106, 3107, 3109, 3112, 3113, 3119, 3126, 3159, 3464
Zero-point energy: 169.1 kcal/mol
Entropy at 298.15 K (vibrations below 60 cm^-1 counted as 60): 571.5 J/(mol K)
Rotational constants (GHz): 1.516, 0.294, 0.279

### C#CCCN(C)C(=O)CC(N)=O, C8H12N2O2

Frequencies (harmonic, cm-1): 25, 34, 46, 64, 110, 132, 145, 187, 216, 301, 333, 340, 386, 421, 439, 463, 513, 565, 587, 636, 643, 653, 656, 754, 811, 840, 890, 926, 966, 999, 1050, 1063, 1138, 1147, 1157, 1221, 1234, 1261, 1320, 1341, 1378, 1389, 1402, 1442, 1456, 1475, 1482, 1500, 1510, 1537, 1605, 1698, 1761, 2174, 3037, 3048, 3056, 3075, 3107, 3121, 3129, 3135, 3162, 3461, 3510, 3701
Zero-point energy: 123.5 kcal/mol
Entropy at 298.15 K (vibrations below 60 cm^-1 counted as 60): 483.2 J/(mol K)
Rotational constants (GHz): 1.962, 0.456, 0.421

### C#CCCN(C)C(=O)CCO, C8H13NO2

Frequencies (harmonic, cm-1): 28, 63, 66, 88, 128, 136, 182, 196, 238, 296, 334, 344, 420, 442, 505, 550, 596, 606, 636, 642, 653, 758, 831, 888, 905, 963, 995, 1049, 1063, 1076, 1108, 1144, 1150, 1208, 1232, 1256, 1264, 1331, 1357, 1383, 1401, 1403, 1441, 1452, 1461, 1474, 1482, 1496, 1505, 1511, 1536, 1694, 2174, 3029, 3038, 3045, 3056, 3073, 3086, 3105, 3106, 3120, 3133, 3148, 3461, 3762
Zero-point energy: 127.7 kcal/mol
Entropy at 298.15 K (vibrations below 60 cm^-1 counted as 60): 464.4 J/(mol K)
Rotational constants (GHz): 2.159, 0.571, 0.539